## Reaction enthalpies from bond strengths (computed, isolated molecules, 298.15 K, bond dissociation enthalpies in kcal/mol, from a machine-learned potential, ±0.5 kcal/mol)

O=C(CCCl)N=CS + hydrogen, [H][H] → hydrogen chloride, Cl + CCC(=O)N=CS; broken Cl-C in O=C(CCCl)N=CS 84.1, H-H in hydrogen, [H][H] 104.1; formed Cl-H in hydrogen chloride, Cl 103.0, C-H in CCC(=O)N=CS 101.7; ΔH 188.2 - 204.7 = -16.5 kcal/mol